# Calculated conformers (gas phase, atoms numbered as in the SMILES, hydrogens last, machine-learned potential, ±0.004 eV)

## FC(F)(F)O[C@@H]1CCC[C@H](Nc2cc3c(o2)CCCO3)C1

conformer: shape, ΔE (eV)
- 1: F1-C2-O5-C6 177°; C2-O5-C6-C7 -106°; C9-C10-N11-C12 68°; C10-N11-C12-C13 25°; O5 on C6 equatorial; N11 on C10 equatorial, 0.000
- 2: F1-C2-O5-C6 -58°; C2-O5-C6-C7 -132°; C9-C10-N11-C12 -180°; C10-N11-C12-C13 137°; O5 on C6 equatorial; N11 on C10 equatorial, 0.011
- 3: F1-C2-O5-C6 -163°; C2-O5-C6-C7 -68°; C9-C10-N11-C12 168°; C10-N11-C12-C13 -24°; O5 on C6 equatorial; N11 on C10 equatorial, 0.032
- 4: F1-C2-O5-C6 76°; C2-O5-C6-C7 -71°; C9-C10-N11-C12 157°; C10-N11-C12-C13 11°; O5 on C6 equatorial; N11 on C10 equatorial, 0.043
- 5: F1-C2-O5-C6 59°; C2-O5-C6-C7 -112°; C9-C10-N11-C12 90°; C10-N11-C12-C13 137°; O5 on C6 equatorial; N11 on C10 equatorial, 0.063

## FC(F)(F)O[C@@H]1CCC[C@@H](SC[C@H]2CSc3nsnc32)C1

- 1: F1-C2-O5-C6 180°; C2-O5-C6-C7 -119°; C9-C10-S11-C12 -79°; C10-S11-C12-C13 -105°; S11-C12-C13-C14 -61°; O5 on C6 equatorial; S11 on C10 axial, 0.000
- 2: F1-C2-O5-C6 -61°; C2-O5-C6-C7 -118°; C9-C10-S11-C12 -69°; C10-S11-C12-C13 -172°; S11-C12-C13-C14 63°; O5 on C6 equatorial; S11 on C10 axial, 0.024
- 3: F1-C2-O5-C6 -163°; C2-O5-C6-C7 -69°; C9-C10-S11-C12 -62°; C10-S11-C12-C13 -74°; S11-C12-C13-C14 -49°; O5 on C6 equatorial; S11 on C10 axial, 0.043
- 4: F1-C2-O5-C6 167°; C2-O5-C6-C7 43°; C9-C10-S11-C12 -130°; C10-S11-C12-C13 -82°; S11-C12-C13-C14 -52°; O5 on C6 equatorial; S11 on C10 axial, 0.118
- 5: F1-C2-O5-C6 177°; C2-O5-C6-C7 -107°; C9-C10-S11-C12 -56°; C10-S11-C12-C13 -54°; S11-C12-C13-C14 177°; O5 on C6 equatorial; S11 on C10 axial, 0.130

## FC(F)(F)O[C@@H]1CCC[C@H](SC[C@@H]2CSc3nsnc32)C1

- 1: F1-C2-O5-C6 76°; C2-O5-C6-C7 -71°; C9-C10-S11-C12 63°; C10-S11-C12-C13 75°; S11-C12-C13-C14 49°; O5 on C6 equatorial; S11 on C10 equatorial, 0.000
- 2: F1-C2-O5-C6 43°; C2-O5-C6-C7 -169°; C9-C10-S11-C12 62°; C10-S11-C12-C13 74°; S11-C12-C13-C14 50°; O5 on C6 equatorial; S11 on C10 equatorial, 0.016
- 3: F1-C2-O5-C6 -177°; C2-O5-C6-C7 -131°; C9-C10-S11-C12 70°; C10-S11-C12-C13 174°; S11-C12-C13-C14 -62°; O5 on C6 equatorial; S11 on C10 equatorial, 0.033
- 4: F1-C2-O5-C6 -58°; C2-O5-C6-C7 -131°; C9-C10-S11-C12 60°; C10-S11-C12-C13 51°; S11-C12-C13-C14 167°; O5 on C6 equatorial; S11 on C10 equatorial, 0.046
- 5: F1-C2-O5-C6 -63°; C2-O5-C6-C7 -107°; C9-C10-S11-C12 -71°; C10-S11-C12-C13 -100°; S11-C12-C13-C14 -66°; O5 on C6 equatorial; S11 on C10 equatorial, 0.053